Geometry (calculated, isolated molecules, Å, at the energy minimum)

**CN(/C=C\C(=O)O)C[S@@](C)=O, C6H11NO3S**

22
CN(/C=C\C(=O)O)C[S@@](C)=O C6H11NO3S
H -2.6776 2.8555 1.5000
H 2.8270 -1.5540 0.0552
H 0.9550 -0.6444 2.6184
H -0.5695 0.9153 3.1560
C 0.7104 -0.0355 -0.6770
N 1.0763 -0.5540 0.6095
H 0.5093 1.0273 -0.6266
H -1.7499 -0.2369 -3.3525
O -1.4112 1.7067 0.0815
C 0.5264 -0.1309 1.7667
O -2.1091 2.3540 2.0963
H 1.3846 -2.5783 0.1179
S -0.7801 -0.8847 -1.3155
C -0.9622 0.1930 -2.7396
C 1.9056 -1.7535 0.6013
C -1.3024 1.6198 1.2913
H -1.2447 1.1836 -2.3913
C -0.4144 0.8017 2.0948
H -0.0267 0.2075 -3.2968
H 2.1533 -2.0260 1.6230
O -0.2973 -2.1995 -1.8165
H 1.4973 -0.2667 -1.3961

Rotational constants (GHz): 1.303, 0.737, 0.517

**CN(/C=C\C(=O)O)C[SiH3], C5H11NO2Si**

20
CN(/C=C\C(=O)O)C[SiH3] C5H11NO2Si
H -1.1684 2.7678 -0.7019
H 0.6039 1.6387 1.8212
H 0.8690 -0.3755 2.9241
H 0.2814 3.0437 0.2857
O 0.6815 -2.7100 2.3093
C 0.2954 0.7531 1.2766
Si -0.0295 -0.6638 -2.1084
N -0.3011 1.0512 0.1138
C 0.5235 -1.7691 1.3441
O 0.4550 -2.1061 0.1734
H -0.3052 0.1580 -3.3159
H 0.7319 -3.5505 1.8391
H -0.4553 -2.0371 -2.4143
C -0.1818 2.3824 -0.4416
H -1.9097 0.6272 -1.0980
C -1.0455 0.0944 -0.6921
C 0.5282 -0.4400 1.9031
H 1.4112 -0.5501 -1.8346
H -1.4180 -0.6902 -0.0398
H 0.4336 2.3758 -1.3437

Rotational constants (GHz): 1.912, 1.037, 0.716